Computed positions (Å) and forces (kcal/mol/Å, ±0.2), a distorted molecule. Atoms in the order of the SMILES, hydrogens last

O=C(O)[C@H]1CCC=C1C1CC1

Energy above the relaxed shape: 10.2 kcal/mol

23
positions, forces
O -0.711 1.075 2.238 19.2 26.5 -55.5
C -0.246 1.521 1.170 -4.8 -43.2 63.6
O -0.711 2.604 0.572 -12.8 16.5 -4.2
C 0.914 0.851 0.428 -5.1 9.9 29.4
C 1.910 0.153 1.417 -28.0 -16.5 -30.0
C 1.477 -1.338 1.398 -4.3 8.4 -23.9
C 0.675 -1.473 0.094 29.4 42.5 57.0
C 0.330 -0.286 -0.359 -12.7 24.7 -45.6
C -0.518 0.038 -1.563 -2.3 -18.6 16.9
C -1.390 -1.040 -2.164 9.0 -22.6 -18.6
C -2.033 0.064 -1.420 10.9 -29.4 67.4
H -1.464 2.940 1.093 8.8 -6.5 -3.4
H 1.384 1.636 -0.168 0.6 -5.5 -5.1
H 1.868 0.555 2.396 0.4 11.6 19.0
H 2.892 0.257 1.001 12.9 0.8 -2.0
H 2.318 -2.005 1.412 11.1 -7.5 1.6
H 0.852 -1.578 2.241 -6.7 -1.5 8.4
H 0.372 -2.368 -0.286 -17.3 -52.9 -23.5
H -0.098 0.789 -2.200 2.9 3.5 -9.5
H -1.354 -2.074 -1.761 -1.3 24.3 -1.6
H -1.521 -1.045 -3.245 3.5 2.4 5.3
H -2.585 0.798 -1.930 -14.2 16.3 -9.7
H -2.341 -0.231 -0.365 0.7 16.4 -36.0

Bond to hydrogen, length, relaxed length, force on H away from its neighbour:
O3–H12 0.975 0.966 -10.8
C4–H13 1.092 1.091 -0.9
C5–H14 1.059 1.087 21.9
C5–H15 1.072 1.088 12.7
C6–H16 1.073 1.091 13.4
C6–H17 1.077 1.092 10.8
C7–H18 1.018 1.081 60.4
C9–H19 1.071 1.082 9.2
C10–H20 1.110 1.079 -23.3
C10–H21 1.089 1.079 -5.7
C11–H22 1.051 1.077 23.6
C11–H23 1.138 1.081 -37.8